# Computed acidities (isolated molecules, 298.15 K, ±2 kJ/mol)

## O=C(CC1CC1)N=Cc1ccncc1

ion formed,atom,deprotonation enthalpy (kJ/mol)
O=C([CH-]C1CC1)N=Cc1ccncc1,C,1463.0

## CC(=O)ON1CCC(CO)CC1

ion formed,atom,deprotonation enthalpy (kJ/mol)
CC(=O)ON1CCC(C[O-])CC1,O,1537.6
[CH2-]C(=O)ON1CCC(CO)CC1,C,1544.3